# Conformers (computed, gas phase, atoms numbered as in the SMILES, hydrogens last, ±0.1 kcal/mol)

## C=C[C@H]1C[C@H]1N(C)C

conformer,shape,energy above the lowest (kcal/mol)
1,C1-C2-C3-C4 144°; C4-C5-N6-C7 154°,0.00
2,C1-C2-C3-C4 -16°; C4-C5-N6-C7 153°,2.33

## C=C[C@H]1C[C@@H]1N(C)C

conformer,shape,energy above the lowest (kcal/mol)
1,C1-C2-C3-C4 145°; C4-C5-N6-C7 -153°,0.00
2,C1-C2-C3-C4 14°; C4-C5-N6-C7 84°,0.88
3,C1-C2-C3-C4 -1°; C4-C5-N6-C7 -148°,4.18
4,C1-C2-C3-C4 16°; C4-C5-N6-C7 -42°,5.07
5,C1-C2-C3-C4 -96°; C4-C5-N6-C7 -27°,5.40

## C=C(C)C(=O)CCC(=O)CO

conformer,shape,energy above the lowest (kcal/mol)
1,C1-C2-C4-O5 179°; C2-C4-C6-C7 -180°; C4-C6-C7-C8 -65°; C6-C7-C8-O9 -36°; C7-C8-C10-O11 175°; hydrogen bond O11-H···O9 2.04 Å,0.00
2,C1-C2-C4-O5 -177°; C2-C4-C6-C7 178°; C4-C6-C7-C8 63°; C6-C7-C8-O9 51°; C7-C8-C10-O11 25°; hydrogen bond O11-H···O5 2.04 Å,1.27
3,C1-C2-C4-O5 -180°; C2-C4-C6-C7 179°; C4-C6-C7-C8 -179°; C6-C7-C8-O9 1°; C7-C8-C10-O11 -179°; hydrogen bond O11-H···O9 2.02 Å,1.40

## C[C@H](B(O)O)[P@](C)c1nnon1

conformer,shape,energy above the lowest (kcal/mol)
1,C1-C2-B3-O4 132°; C2-B3-O4-H17 180°; C2-B3-O5-H18 -7°; C1-C2-P6-C7 174°; C2-P6-C8-N9 169°; hydrogen bond O5-H···N12 2.09 Å,0.00
2,C1-C2-B3-O4 -38°; C2-B3-O4-H17 -178°; C2-B3-O5-H18 -2°; C1-C2-P6-C7 179°; C2-P6-C8-N9 -73°,2.03
3,C1-C2-B3-O4 -29°; C2-B3-O4-H17 -175°; C2-B3-O5-H18 177°; C1-C2-P6-C7 -177°; C2-P6-C8-N9 80°,3.74
4,C1-C2-B3-O4 -51°; C2-B3-O4-H17 180°; C2-B3-O5-H18 177°; C1-C2-P6-C7 41°; C2-P6-C8-N9 -62°,4.34
5,C1-C2-B3-O4 -152°; C2-B3-O4-H17 -179°; C2-B3-O5-H18 178°; C1-C2-P6-C7 -64°; C2-P6-C8-N9 -154°,6.04

## CC(C)CCCCBr

conformer,shape,energy above the lowest (kcal/mol)
1,C1-C2-C4-C5 -175°; C2-C4-C5-C6 173°; C4-C5-C6-C7 -180°; C5-C6-C7-Br8 -67°,0.00
2,C1-C2-C4-C5 -63°; C2-C4-C5-C6 -171°; C4-C5-C6-C7 -58°; C5-C6-C7-Br8 -61°,0.02
3,C1-C2-C4-C5 -174°; C2-C4-C5-C6 176°; C4-C5-C6-C7 -180°; C5-C6-C7-Br8 180°,0.11
4,C1-C2-C4-C5 -180°; C2-C4-C5-C6 61°; C4-C5-C6-C7 175°; C5-C6-C7-Br8 67°,0.18
5,C1-C2-C4-C5 58°; C2-C4-C5-C6 60°; C4-C5-C6-C7 174°; C5-C6-C7-Br8 180°,0.37

## C[Si](C)(C)[C@H]1C(=O)N[C@H]1S(C)(=O)=O

conformer,shape,energy above the lowest (kcal/mol)
1,C1-Si2-C5-C6 -32°; N8-C9-S10-C11 -172°,0.00
2,C1-Si2-C5-C6 -32°; N8-C9-S10-C11 -60°,0.03
3,C1-Si2-C5-C6 176°; N8-C9-S10-C11 31°,0.94
4,C1-Si2-C5-C6 86°; N8-C9-S10-C11 53°,1.72